**Conformers, computed (gas phase, atoms numbered as in the SMILES, hydrogens last, ±0.004 eV)**

CC(=O)C[C@@H](NC(C)=O)OC(C)=O

conformer: shape | ΔE (eV)
1: C1-C2-C4-C5 -150°; C2-C4-C5-N6 -59°; C4-C5-N6-C7 -159°; C5-N6-C7-C8 -170°; C4-C5-O10-C11 82°; hydrogen bond N6-H···O3 2.08 Å | 0.000
2: C1-C2-C4-C5 167°; C2-C4-C5-N6 163°; C4-C5-N6-C7 51°; C5-N6-C7-C8 167°; C4-C5-O10-C11 163° | 0.037
3: C1-C2-C4-C5 167°; C2-C4-C5-N6 163°; C4-C5-N6-C7 49°; C5-N6-C7-C8 168°; C4-C5-O10-C11 164° | 0.037
4: C1-C2-C4-C5 89°; C2-C4-C5-N6 57°; C4-C5-N6-C7 -158°; C5-N6-C7-C8 176°; C4-C5-O10-C11 86° | 0.072
5: C1-C2-C4-C5 -160°; C2-C4-C5-N6 -58°; C4-C5-N6-C7 -159°; C5-N6-C7-C8 15°; C4-C5-O10-C11 83°; hydrogen bond N6-H···O3 2.12 Å | 0.123

O=[N+]([O-])COC[SiH3]

1: O1-N2-C4-O5 -87°; N2-C4-O5-C6 -75°; C4-O5-C6-Si7 -175° | 0.000
2: O1-N2-C4-O5 87°; N2-C4-O5-C6 78°; C4-O5-C6-Si7 84° | 0.056
3: O1-N2-C4-O5 90°; N2-C4-O5-C6 -180°; C4-O5-C6-Si7 -180° | 0.135
4: O1-N2-C4-O5 89°; N2-C4-O5-C6 178°; C4-O5-C6-Si7 82° | 0.213

14
O=[N+]([O-])COC[SiH3] conformer 1, 0.000 eV
O -1.792 2.150 -1.441
N -0.707 2.018 -0.901
O -0.295 2.675 0.047
C 0.191 0.905 -1.401
O -0.099 -0.267 -0.741
C 0.381 -0.326 0.610
Si 0.016 -2.050 1.277
H -0.047 0.778 -2.451
H 1.209 1.254 -1.225
H 1.457 -0.119 0.628
H -0.105 0.436 1.223
H -1.438 -2.283 1.288
H 0.547 -2.112 2.652
H 0.682 -3.059 0.436

14
O=[N+]([O-])COC[SiH3] conformer 2, 0.056 eV
O 0.889 -1.013 -3.021
N 0.618 -0.146 -2.208
O 1.207 0.920 -2.075
C -0.511 -0.430 -1.233
O -0.020 -1.086 -0.130
C 0.653 -0.234 0.826
Si -0.583 0.576 2.003
H -0.947 0.544 -1.010
H -1.191 -1.093 -1.755
H 1.317 -0.896 1.380
H 1.281 0.495 0.312
H -1.583 1.334 1.224
H 0.140 1.494 2.903
H -1.270 -0.466 2.784

14
O=[N+]([O-])COC[SiH3] conformer 3, 0.135 eV
O 2.727 -1.669 0.785
N 2.070 -0.827 1.374
O 1.883 -0.774 2.578
C 1.410 0.224 0.538
O 0.161 -0.287 0.216
C -0.583 0.627 -0.590
Si -2.256 -0.160 -0.958
H 2.039 0.368 -0.341
H 1.346 1.121 1.154
H -0.042 0.837 -1.520
H -0.711 1.579 -0.063
H -2.054 -1.421 -1.689
H -2.969 -0.408 0.306
H -3.020 0.789 -1.790

14
O=[N+]([O-])COC[SiH3] conformer 4, 0.213 eV
O 1.268 -1.061 -2.616
N 1.562 -0.044 -2.009
O 2.597 0.590 -2.126
C 0.567 0.460 -1.010
O 0.897 -0.164 0.183
C 0.053 0.267 1.260
Si -1.618 -0.624 1.302
H 0.697 1.542 -0.960
H -0.417 0.180 -1.385
H -0.065 1.356 1.231
H 0.604 0.037 2.171
H -2.397 -0.075 2.428
H -1.395 -2.067 1.487
H -2.353 -0.396 0.043

CC(=O)O[C@@H]1CCC[C@H]1CN

1: C1-C2-O4-C5 179°; C2-O4-C5-C6 -150°; C8-C9-C10-N11 64°; C9-C10-N11-H25 84°; hydrogen bond N11-H···O3 2.24 Å | 0.000
2: C1-C2-O4-C5 -179°; C2-O4-C5-C6 -161°; C8-C9-C10-N11 -170°; C9-C10-N11-H25 70° | 0.021
3: C1-C2-O4-C5 -180°; C2-O4-C5-C6 -171°; C8-C9-C10-N11 -60°; C9-C10-N11-H25 176° | 0.044
4: C1-C2-O4-C5 178°; C2-O4-C5-C6 -83°; C8-C9-C10-N11 -174°; C9-C10-N11-H25 58° | 0.071
5: C1-C2-O4-C5 178°; C2-O4-C5-C6 -81°; C8-C9-C10-N11 176°; C9-C10-N11-H25 66° | 0.092

NC[C@@H](C=O)CO

1: H8-N1-C2-C3 76°; N1-C2-C3-C4 -64°; C2-C3-C4-O5 -6°; C2-C3-C6-O7 -70°; C3-C6-O7-H16 48°; hydrogen bond O7-H···N1 1.97 Å | 0.000
2: H8-N1-C2-C3 77°; N1-C2-C3-C4 175°; C2-C3-C4-O5 115°; C2-C3-C6-O7 -56°; C3-C6-O7-H16 -67°; hydrogen bond O7-H···O5 2.21 Å | 0.135
3: H8-N1-C2-C3 172°; N1-C2-C3-C4 170°; C2-C3-C4-O5 127°; C2-C3-C6-O7 174°; C3-C6-O7-H16 68°; hydrogen bond O7-H···O5 2.20 Å | 0.177
4: H8-N1-C2-C3 170°; N1-C2-C3-C4 178°; C2-C3-C4-O5 -95°; C2-C3-C6-O7 69°; C3-C6-O7-H16 -48°; hydrogen bond O7-H···N1 1.98 Å | 0.184
5: H8-N1-C2-C3 74°; N1-C2-C3-C4 68°; C2-C3-C4-O5 128°; C2-C3-C6-O7 64°; C3-C6-O7-H16 178° | 0.239

16
NC[C@@H](C=O)CO conformer 1, 0.000 eV
N -0.904 0.379 1.427
C 0.330 -0.367 1.146
C 0.583 -0.438 -0.354
C -0.491 -1.215 -1.073
O -1.390 -1.803 -0.520
C 0.729 0.936 -1.011
O -0.492 1.641 -1.039
H -1.697 -0.216 1.222
H -0.953 0.614 2.409
H 0.313 -1.378 1.559
H 1.160 0.168 1.608
H 1.520 -0.983 -0.527
H -0.411 -1.223 -2.174
H 1.050 0.820 -2.047
H 1.507 1.499 -0.485
H -0.855 1.568 -0.142

16
NC[C@@H](C=O)CO conformer 2, 0.135 eV
N -0.294 0.609 2.012
C 0.239 -0.402 1.105
C 0.565 0.228 -0.252
C 1.228 -0.812 -1.112
O 0.751 -1.258 -2.132
C -0.656 0.819 -0.941
O -1.696 -0.128 -1.101
H -1.258 0.807 1.776
H -0.304 0.252 2.958
H -0.440 -1.244 0.945
H 1.159 -0.796 1.541
H 1.295 1.025 -0.073
H 2.201 -1.190 -0.749
H -1.060 1.630 -0.339
H -0.360 1.238 -1.906
H -1.369 -0.777 -1.732

16
NC[C@@H](C=O)CO conformer 3, 0.177 eV
N 2.035 0.693 -0.390
C 1.212 -0.378 0.161
C -0.243 -0.206 -0.277
C -1.024 -1.441 0.085
O -2.054 -1.437 0.721
C -0.883 1.050 0.293
O -2.179 1.271 -0.225
H 2.968 0.657 -0.003
H 2.128 0.584 -1.392
H 1.554 -1.383 -0.118
H 1.264 -0.316 1.249
H -0.264 -0.148 -1.373
H -0.598 -2.399 -0.266
H -0.905 0.974 1.385
H -0.278 1.912 0.027
H -2.733 0.567 0.124

16
NC[C@@H](C=O)CO conformer 4, 0.184 eV
N -0.555 1.709 0.694
C -0.526 0.845 -0.491
C -0.232 -0.605 -0.097
C -0.256 -1.435 -1.354
O -1.222 -2.044 -1.747
C 1.122 -0.753 0.599
O 1.151 -0.168 1.879
H -0.587 2.681 0.420
H -1.394 1.529 1.231
H 0.275 1.204 -1.142
H -1.456 0.877 -1.066
H -1.026 -0.970 0.557
H 0.683 -1.445 -1.939
H 1.353 -1.811 0.732
H 1.900 -0.328 -0.049
H 0.769 0.715 1.772

CO[C@@]1(S(C)(=O)=O)CCCC[C@@H](C=O)N1

1: C1-O2-C3-S4 180°; O2-C3-S4-C5 47°; C11-C12-C13-O14 124° | 0.000
2: C1-O2-C3-S4 86°; O2-C3-S4-C5 46°; C11-C12-C13-O14 -23° | 0.026
3: C1-O2-C3-S4 -80°; O2-C3-S4-C5 -57°; C11-C12-C13-O14 111° | 0.051
4: C1-O2-C3-S4 -174°; O2-C3-S4-C5 -56°; C11-C12-C13-O14 135°; hydrogen bond N15-H···O14 2.13 Å | 0.123
5: C1-O2-C3-S4 -80°; O2-C3-S4-C5 -56°; C11-C12-C13-O14 135° | 0.142

CC(=O)O[C@@H](C)CP(C)C

1: C1-C2-O4-C5 180°; C2-O4-C5-C6 158°; O4-C5-C7-P8 167°; C5-C7-P8-C9 -78° | 0.000
2: C1-C2-O4-C5 179°; C2-O4-C5-C6 81°; O4-C5-C7-P8 58°; C5-C7-P8-C9 -93° | 0.015
3: C1-C2-O4-C5 -180°; C2-O4-C5-C6 83°; O4-C5-C7-P8 172°; C5-C7-P8-C9 -76° | 0.026
4: C1-C2-O4-C5 180°; C2-O4-C5-C6 158°; O4-C5-C7-P8 -59°; C5-C7-P8-C9 -177° | 0.026
5: C1-C2-O4-C5 179°; C2-O4-C5-C6 88°; O4-C5-C7-P8 65°; C5-C7-P8-C9 75° | 0.032